Conformers, calculated (gas phase, atoms numbered as in the SMILES, hydrogens last, ±0.4 kJ/mol)

O=C(Nc1ccc2ccccc2c1)[C@]12CNCC[C@H]1CCCO2

conformer: shape | relative energy (kJ/mol)
- 1: O1-C2-N3-C4 1°; C2-N3-C4-C5 180°; O1-C2-C14-C15 93°; C2 on C14 equatorial; O23 on C14 axial; C20 on C19 equatorial; C2 on C14 axial; C15 on C14 equatorial; C18 on C19 axial | 0.0
- 2: O1-C2-N3-C4 -2°; C2-N3-C4-C5 6°; O1-C2-C14-C15 79°; hydrogen bond N3-H···O23 2.03 Å | 12.8
- 3: O1-C2-N3-C4 1°; C2-N3-C4-C5 7°; O1-C2-C14-C15 86°; hydrogen bond N3-H···O23 2.10 Å | 13.4
- 4: O1-C2-N3-C4 2°; C2-N3-C4-C5 178°; O1-C2-C14-C15 87°; hydrogen bond N3-H···O23 2.10 Å | 19.8
- 5: O1-C2-N3-C4 0°; C2-N3-C4-C5 2°; O1-C2-C14-C15 90°; hydrogen bond N3-H···O23 2.11 Å | 26.1

CC(=O)[C@H](C)CCC=O

- 1: C1-C2-C4-C5 -82°; C2-C4-C6-C7 -62°; C4-C6-C7-C8 -68°; C6-C7-C8-O9 -1° | 0.0
- 2: C1-C2-C4-C5 -148°; C2-C4-C6-C7 53°; C4-C6-C7-C8 -87°; C6-C7-C8-O9 -11° | 2.5
- 3: C1-C2-C4-C5 38°; C2-C4-C6-C7 -55°; C4-C6-C7-C8 86°; C6-C7-C8-O9 12° | 2.6
- 4: C1-C2-C4-C5 -152°; C2-C4-C6-C7 -162°; C4-C6-C7-C8 73°; C6-C7-C8-O9 4° | 3.3
- 5: C1-C2-C4-C5 -71°; C2-C4-C6-C7 -64°; C4-C6-C7-C8 -174°; C6-C7-C8-O9 2° | 4.2

COc1ccc(COCP(C)C)cc1

- 1: C1-O2-C3-C4 2°; C5-C6-C7-O8 -119°; C6-C7-O8-C9 69°; C7-O8-C9-P10 -166°; O8-C9-P10-C11 -49° | 0.0
- 2: C1-O2-C3-C4 0°; C5-C6-C7-O8 -51°; C6-C7-O8-C9 -69°; C7-O8-C9-P10 171°; O8-C9-P10-C11 -53° | 0.4
- 3: C1-O2-C3-C4 0°; C5-C6-C7-O8 -125°; C6-C7-O8-C9 -174°; C7-O8-C9-P10 178°; O8-C9-P10-C11 52° | 3.0
- 4: C1-O2-C3-C4 -180°; C5-C6-C7-O8 -102°; C6-C7-O8-C9 -179°; C7-O8-C9-P10 178°; O8-C9-P10-C11 -52° | 3.2
- 5: C1-O2-C3-C4 1°; C5-C6-C7-O8 -45°; C6-C7-O8-C9 177°; C7-O8-C9-P10 -179°; O8-C9-P10-C11 -50° | 3.8

CP(C)[C@]1(C)C[C@H]([Si](C)(C)C[Si](C)(C)C)CSC[C@H]2C[C@H]21

- 1: C1-P2-C4-C5 39°; C6-C7-Si8-C9 -64°; C7-Si8-C11-Si12 -77°; Si8-C11-Si12-C13 44° | 0.0
- 2: C1-P2-C4-C5 178°; C6-C7-Si8-C9 55°; C7-Si8-C11-Si12 -76°; Si8-C11-Si12-C13 161° | 0.5
- 3: C1-P2-C4-C5 40°; C6-C7-Si8-C9 179°; C7-Si8-C11-Si12 164°; Si8-C11-Si12-C13 164° | 5.6
- 4: C1-P2-C4-C5 -81°; C6-C7-Si8-C9 -61°; C7-Si8-C11-Si12 160°; Si8-C11-Si12-C13 46° | 6.1
- 5: C1-P2-C4-C5 -74°; C6-C7-Si8-C9 177°; C7-Si8-C11-Si12 65°; Si8-C11-Si12-C13 -65° | 9.3

CP(C)[C@]1(C)C[C@H]([Si](C)(C)C[Si](C)(C)C)CSC[C@H]2C[C@@H]21

- 1: C1-P2-C4-C5 -38°; C6-C7-Si8-C9 72°; C7-Si8-C11-Si12 -71°; Si8-C11-Si12-C13 41° | 0.0
- 2: C1-P2-C4-C5 -39°; C6-C7-Si8-C9 -166°; C7-Si8-C11-Si12 -163°; Si8-C11-Si12-C13 -47° | 0.2
- 3: C1-P2-C4-C5 -38°; C6-C7-Si8-C9 68°; C7-Si8-C11-Si12 -160°; Si8-C11-Si12-C13 -46° | 1.2
- 4: C1-P2-C4-C5 65°; C6-C7-Si8-C9 -64°; C7-Si8-C11-Si12 -74°; Si8-C11-Si12-C13 44° | 1.3
- 5: C1-P2-C4-C5 62°; C6-C7-Si8-C9 72°; C7-Si8-C11-Si12 -179°; Si8-C11-Si12-C13 56° | 7.8

CP(C)[C@]1(C)C[C@H]([Si](C)(C)C[Si](C)(C)C)CSC[C@@H]2C[C@H]21

- 1: C1-P2-C4-C5 60°; C6-C7-Si8-C9 -178°; C7-Si8-C11-Si12 165°; Si8-C11-Si12-C13 -75° | 0.0
- 2: C1-P2-C4-C5 59°; C6-C7-Si8-C9 63°; C7-Si8-C11-Si12 -162°; Si8-C11-Si12-C13 -165° | 0.0
- 3: C1-P2-C4-C5 -165°; C6-C7-Si8-C9 70°; C7-Si8-C11-Si12 -61°; Si8-C11-Si12-C13 -49° | 0.7
- 4: C1-P2-C4-C5 82°; C6-C7-Si8-C9 -58°; C7-Si8-C11-Si12 164°; Si8-C11-Si12-C13 167° | 2.0
- 5: C1-P2-C4-C5 -64°; C6-C7-Si8-C9 164°; C7-Si8-C11-Si12 52°; Si8-C11-Si12-C13 -81° | 3.1